**Calculated geometry and vibrations (isolated molecules, Å, at the energy minimum)**

CP(C)COCOCCC#N, C7H14NO2P

25
C7H14NO2P
P -1.1737 0.7276 2.1372
H 1.9618 1.1870 -3.1636
H 0.7534 2.1218 2.5671
N -0.4322 2.6377 -1.7319
H 1.4735 -0.1751 -1.0915
C -0.3577 -1.8281 -0.8312
C -1.3887 -0.3102 0.6341
C 0.4083 1.5498 1.7067
H -2.2798 -0.9338 0.7658
H 0.2850 -1.1000 2.8971
C 1.0738 -0.4426 -2.0711
H 0.4369 -2.5773 -0.8209
C 0.9696 0.7919 -2.9493
H 0.4934 0.5336 -3.8939
C 0.1801 1.8317 -2.2899
H -1.3616 -1.2411 3.5483
H 1.7393 -1.1725 -2.5409
H -1.5634 0.3608 -0.2107
H 1.1744 0.8263 1.4278
H -1.3348 -2.3004 -0.9438
C -0.5580 -0.5460 3.3069
O -0.2588 -1.1476 0.3795
H -0.2539 -0.0537 4.2300
O -0.2269 -0.9807 -1.9437
H 0.2398 2.2412 0.8818

Harmonic vibrations (cm^-1): 36, 43, 57, 74, 120, 160, 178, 192, 209, 216, 252, 258, 266, 329, 368, 370, 427, 566, 642, 684, 730, 768, 790, 842, 845, 849, 911, 949, 969, 982, 1022, 1037, 1082, 1122, 1156, 1195, 1254, 1263, 1280, 1313, 1318, 1328, 1360, 1368, 1419, 1440, 1466, 1470, 1473, 1474, 1487, 1489, 1517, 1525, 2302, 3005, 3021, 3031, 3032, 3036, 3071, 3072, 3084, 3094, 3122, 3123, 3126, 3131, 3132
Zero-point energy: 546.2 kJ/mol
Entropy at 298.15 K (vibrations below 60 cm^-1 counted as 60): 490.0 J/(mol K)
Rotational constants (GHz): 1.380, 0.598, 0.474

CO/C(CC1CC1)=N/C[Si](C)(C)C, C10H21NOSi

34
C10H21NOSi
C -1.8772 -1.4133 2.3571
C -1.6707 1.0390 -0.3696
H -1.9832 3.1810 -0.6213
H -1.2122 -0.9668 3.0938
O -2.2244 -0.4672 1.3515
H -0.6105 -1.8974 -1.6761
H 2.5280 -3.4487 -0.8369
H 2.7965 0.4221 -2.6972
H -1.3757 -2.2732 1.9171
C 0.2576 -1.5708 -2.2509
Si 1.6795 -1.1354 -1.1186
H 1.4013 -3.0141 0.4541
H -0.3586 3.9761 1.0601
H -0.0317 2.2629 1.5888
N 0.0006 -0.3315 0.8970
H 0.8987 1.1264 -0.3999
C -1.1840 0.0420 0.6456
C 2.2185 -2.6456 -0.1665
H -2.7924 3.6678 1.6606
H 3.0579 -2.4151 0.4911
C -2.1843 2.7865 1.5277
H -1.0320 0.9851 -1.2507
C 1.1106 0.1808 0.1110
H -0.0444 -0.7203 -2.8644
H -2.4361 1.9533 2.1665
H 1.9428 0.3761 0.7933
H 0.5344 -2.3831 -2.9248
H -2.8163 -1.7083 2.8136
C -1.7057 2.4666 0.1421
C 3.1038 -0.4473 -2.1145
H 3.4882 -1.1945 -2.8106
C -0.7330 2.9700 1.1714
H -2.6740 0.7395 -0.6721
H 3.9281 -0.1427 -1.4680

Harmonic vibrations (cm^-1): 28, 47, 56, 69, 81, 106, 141, 152, 164, 164, 173, 190, 209, 214, 217, 234, 279, 301, 361, 401, 424, 470, 591, 610, 674, 677, 691, 707, 715, 724, 775, 780, 793, 816, 820, 851, 864, 873, 884, 889, 981, 1005, 1055, 1075, 1083, 1095, 1130, 1142, 1184, 1206, 1217, 1225, 1228, 1243, 1248, 1285, 1287, 1293, 1320, 1361, 1414, 1457, 1460, 1461, 1465, 1471, 1472, 1474, 1478, 1479, 1488, 1509, 1510, 1521, 1724, 3002, 3025, 3026, 3028, 3049, 3050, 3062, 3106, 3108, 3109, 3109, 3110, 3111, 3118, 3124, 3146, 3150, 3160, 3162, 3232, 3245
Zero-point energy: 774.5 kJ/mol
Entropy at 298.15 K (vibrations below 60 cm^-1 counted as 60): 560.5 J/(mol K)
Rotational constants (GHz): 1.024, 0.413, 0.350

CO/C(CC1CC1)=N\C[Si](C)(C)C, C10H21NOSi

34
C10H21NOSi
H 1.6404 -2.5222 -1.0583
H -2.0965 0.6863 1.1242
C 1.9335 -2.5813 1.1491
H 3.1607 -1.0174 0.1984
H 1.1480 -0.9394 2.2807
H -2.8047 0.5438 -0.4858
H 2.0938 -3.3564 1.8863
C -0.4437 3.4873 0.8574
C -2.4325 1.2527 0.2541
Si -1.0414 2.2882 -0.4417
H -2.4273 3.9158 -1.6973
C -1.6325 3.2141 -1.9548
H -1.2566 4.1209 1.2154
H -0.4802 -3.3195 -0.0715
N 0.8454 0.3859 0.1869
C 0.3616 -0.7746 0.3525
H 4.1215 -2.4550 0.7930
H 0.1072 0.5654 -1.8116
H -0.0300 2.9485 1.7103
H 0.3384 4.1373 0.4629
H -0.8220 3.7841 -2.4112
H 2.5485 -3.9852 -0.4634
H -3.2634 1.8859 0.5697
H -2.0244 2.5289 -2.7077
C 3.1683 -2.0612 0.4759
C 0.3956 1.1749 -0.9503
C -1.1865 -2.5118 -0.2574
C 0.8084 -1.6247 1.5070
H -1.7783 -2.7454 -1.1370
C 2.2341 -2.9700 -0.2744
H -0.0332 -2.1870 1.9117
H 1.2220 1.8204 -1.2565
H -1.8516 -2.3972 0.5987
O -0.5226 -1.2920 -0.5550

Harmonic vibrations (cm^-1): 30, 35, 50, 78, 86, 128, 141, 148, 152, 159, 173, 176, 210, 221, 227, 234, 278, 302, 331, 400, 447, 500, 579, 618, 672, 678, 695, 703, 711, 730, 773, 780, 788, 816, 829, 838, 864, 875, 883, 888, 976, 1004, 1057, 1070, 1090, 1109, 1135, 1142, 1179, 1182, 1208, 1224, 1235, 1242, 1263, 1282, 1286, 1292, 1294, 1358, 1410, 1455, 1460, 1461, 1465, 1470, 1473, 1474, 1478, 1485, 1495, 1512, 1518, 1522, 1723, 3017, 3026, 3026, 3028, 3036, 3065, 3070, 3106, 3108, 3110, 3111, 3113, 3116, 3117, 3117, 3142, 3146, 3151, 3162, 3229, 3243
Zero-point energy: 774.6 kJ/mol
Entropy at 298.15 K (vibrations below 60 cm^-1 counted as 60): 558.2 J/(mol K)
Rotational constants (GHz): 1.297, 0.363, 0.333

NC(=O)N1CCCOC1, C5H10N2O2

19
C5H10N2O2
C 1.9203 -0.0566 -0.1211
C 1.0102 0.0038 -1.3404
H -2.6632 -1.9274 1.0625
H 0.1585 1.9608 -0.9646
H -0.9236 0.8747 -1.8499
C -1.7944 -0.4299 0.1057
O -2.5030 -0.5354 -0.8765
C -0.1752 0.9262 -1.0671
H 2.3985 0.9183 0.0378
H 0.5773 1.5295 1.3383
N -0.7953 0.5271 0.1936
H -0.3248 0.2740 2.2092
H 0.6361 -0.9966 -1.5640
H 2.6980 -0.8067 -0.2370
H 1.5799 0.3516 -2.2036
H -1.1638 -1.5255 1.7126
C 0.1551 0.5216 1.2692
N -1.9891 -1.2018 1.2376
O 1.1984 -0.4079 1.0578

Harmonic vibrations (cm^-1): 68, 89, 186, 298, 356, 405, 446, 472, 496, 528, 579, 599, 679, 776, 799, 861, 901, 917, 976, 1014, 1064, 1090, 1108, 1131, 1214, 1236, 1246, 1288, 1332, 1340, 1368, 1384, 1404, 1422, 1458, 1481, 1497, 1509, 1535, 1642, 1766, 2989, 3017, 3045, 3049, 3100, 3121, 3158, 3160, 3578, 3688
Zero-point energy: 429.9 kJ/mol
Entropy at 298.15 K (vibrations below 60 cm^-1 counted as 60): 370.4 J/(mol K)
Rotational constants (GHz): 2.814, 1.447, 1.143

FC(F)N1CCC[C@@H](Cl)[C@@H]2CCN[C@@H]2C1, C10H17ClF2N2

32
C10H17ClF2N2
H 1.1074 -0.3638 -2.2746
C 0.8675 0.0246 -1.2801
N 0.8683 -1.0381 -0.2791
F 0.1372 -3.1197 0.2255
C 2.0569 0.2954 1.4168
C -2.6547 -0.2026 -0.9256
F 1.6375 -2.9534 -1.3316
C -2.0249 0.1441 0.4133
H -1.7930 0.0569 -2.7864
H 2.7416 0.1435 2.2522
H 2.9385 -1.2138 0.1602
H -0.3451 1.5949 -2.0201
C -0.1405 1.7391 1.1241
Cl 0.8653 3.1095 0.4991
H -1.6537 2.1124 -0.2596
C 0.5497 -2.3032 -0.7821
C -0.4712 0.7431 -1.3458
H 0.9291 1.3455 2.8873
H -1.4961 -0.7181 0.8142
N -1.5120 -0.1808 -1.8477
H 1.8144 -1.8348 1.3659
C -1.0427 1.2416 -0.0011
C 1.9825 -1.0221 0.6604
H -0.2237 -2.2382 -1.5393
C 0.7220 0.7939 1.9696
H 2.5108 1.0747 0.8062
H -3.1290 -1.1833 -0.9297
H 1.6477 0.7408 -1.0302
H 0.0937 -0.0550 2.2501
H -3.4140 0.5453 -1.1801
H -0.8119 2.2313 1.8266
H -2.7574 0.4902 1.1417

Harmonic vibrations (cm^-1): 46, 68, 92, 107, 144, 158, 192, 226, 249, 259, 281, 297, 306, 378, 435, 450, 499, 518, 564, 575, 609, 680, 691, 726, 764, 802, 834, 859, 900, 908, 921, 951, 972, 991, 1008, 1014, 1046, 1069, 1083, 1110, 1116, 1127, 1154, 1169, 1201, 1204, 1222, 1237, 1258, 1276, 1281, 1293, 1317, 1323, 1337, 1356, 1371, 1385, 1387, 1392, 1400, 1414, 1418, 1422, 1430, 1449, 1456, 1476, 1492, 1496, 1518, 1526, 1534, 2992, 3002, 3011, 3021, 3034, 3039, 3058, 3068, 3074, 3081, 3088, 3089, 3107, 3119, 3130, 3169, 3571
Zero-point energy: 723.0 kJ/mol
Entropy at 298.15 K (vibrations below 60 cm^-1 counted as 60): 487.6 J/(mol K)
Rotational constants (GHz): 0.740, 0.452, 0.353